# Vibrations of O=S(=O)(CC[C@H]1CCCCC[C@H]2[C@H]1CCC[C@H]2NO)[C@@H]1CCSC1, C18H33NO3S2 (computed, isolated molecules, harmonic)

Frequencies (harmonic, cm-1): 11, 33, 38, 57, 72, 77, 86, 97, 115, 141, 148, 162, 177, 207, 224, 231, 238, 249, 257, 268, 290, 307, 325, 333, 353, 358, 370, 422, 442, 456, 472, 484, 489, 497, 508, 527, 552, 566, 569, 610, 628, 702, 728, 743, 759, 773, 795, 801, 815, 830, 863, 872, 888, 890, 899, 906, 924, 927, 931, 952, 961, 982, 999, 1003, 1015, 1035, 1040, 1048, 1052, 1064, 1076, 1081, 1098, 1111, 1117, 1127, 1135, 1141, 1145, 1156, 1167, 1175, 1178, 1197, 1205, 1222, 1234, 1237, 1244, 1249, 1266, 1277, 1283, 1295, 1297, 1306, 1314, 1321, 1328, 1332, 1341, 1344, 1353, 1357, 1368, 1370, 1371, 1378, 1380, 1390, 1392, 1395, 1400, 1403, 1411, 1417, 1429, 1445, 1478, 1484, 1488, 1489, 1491, 1496, 1497, 1499, 1501, 1506, 1509, 1510, 1516, 1522, 2999, 3002, 3010, 3015, 3018, 3018, 3019, 3030, 3034, 3044, 3047, 3047, 3058, 3060, 3061, 3064, 3065, 3068, 3070, 3071, 3072, 3075, 3079, 3081, 3086, 3090, 3098, 3121, 3124, 3132, 3136, 3486, 3752
Zero-point energy: 1333.9 kJ/mol
Entropy at 298.15 K (vibrations below 60 cm^-1 counted as 60): 679.2 J/(mol K)
Rotational constants (GHz): 0.350, 0.121, 0.112